**Computed bond strengths (gas phase, 298.15 K, machine-learned potential, ±1.9 kJ/mol)**

C#CC1CCCC1F

bond	radicals formed	bond dissociation enthalpy (kJ/mol)
C-H	[C]#CC1CCCC1F + [H]	557
C-C	[C]#C + FC1[CH]CCC1	512
C-F	C#CC1[CH]CCC1 + [F]	476
C-H	C#CC1CCC[C]1F + [H]	419
C-H	C#CC1[CH]CCC1F + [H]	411
C-H	C#CC1CC[CH]C1F + [H]	409
C-H	C#CC1C[CH]CC1F + [H]	407
C-H	C#C[C]1CCCC1F + [H]	362

CCC(O)C(=O)OC

bond	radicals formed	bond dissociation enthalpy (kJ/mol)
O-H	CCC([O])C(=O)OC + [H]	461
C-O	CCC(O)[C]=O + C[O]	426
C-H	[CH2]CC(O)C(=O)OC + [H]	425
C-H	C[CH]C(O)C(=O)OC + [H]	419
C-H	[CH2]OC(=O)C(O)CC + [H]	418
C-C	CC[CH]O + CO[C]=O	382
C-C	[CH3] + [CH2]C(O)C(=O)OC	382
C-O	CC[CH]C(=O)OC + [OH]	379
C-O	CCC(O)C([O])=O + [CH3]	377
C-H	CC[C](O)C(=O)OC + [H]	347
C-C	[CH2]C + COC(=O)[CH]O	317

CC(=S)S(C)=O

bond	radicals formed	bond dissociation enthalpy (kJ/mol)
C-H	[CH2]S(=O)C(C)=S + [H]	424
C-C	[CH3] + CS(=O)[C]=S	364
C-H	[CH2]C(=S)S(C)=O + [H]	345
C-S	CC(=S)[S]=O + [CH3]	202
C-S	C[C]=S + C[S]=O	196

COC(=O)CNC(=O)CC(N)=O

bond	radicals formed	bond dissociation enthalpy (kJ/mol)
N-H	COC(=O)CNC(=O)CC([NH])=O + [H]	480
N-H	COC(=O)C[N]C(=O)CC(N)=O + [H]	465
C-N	COC(=O)CNC(=O)C[C]=O + [NH2]	428
C-O	C[O] + NC(=O)CC(=O)NC[C]=O	426
C-H	[CH2]OC(=O)CNC(=O)CC(N)=O + [H]	419
C-N	COC(=O)C[NH] + NC(=O)C[C]=O	419
C-N	[CH2]C(=O)OC + [NH]C(=O)CC(N)=O	397
C-H	COC(=O)CNC(=O)[CH]C(N)=O + [H]	389
C-O	[CH3] + NC(=O)CC(=O)NCC([O])=O	375
C-C	COC(=O)CN[C]=O + [CH2]C(N)=O	366
C-C	[CH2]C(=O)NCC(=O)OC + N[C]=O	365
C-C	CO[C]=O + [CH2]NC(=O)CC(N)=O	365
C-H	COC(=O)[CH]NC(=O)CC(N)=O + [H]	358

C=C(O)CN(C)C

bond	radicals formed	bond dissociation enthalpy (kJ/mol)
C-H	[CH]=C(O)CN(C)C + [H]	481
C-O	C=[C]CN(C)C + [OH]	473
C-H	[CH2]N(C)CC(=C)O + [H]	403
C-C	C=[C]O + [CH2]N(C)C	402
O-H	C=C([O])CN(C)C + [H]	366
C-H	C=C(O)[CH]N(C)C + [H]	360
C-N	C=C(O)C[N]C + [CH3]	335
C-N	[CH2]C(=C)O + C[N]C	293

CC(=O)c1nc(N)c[nH]1

bond	radicals formed	bond dissociation enthalpy (kJ/mol)
C-H	CC(=O)c1nc(N)[c][nH]1 + [H]	477
C-N	CC(=O)c1n[c]c[nH]1 + [NH2]	455
C-C	C[C]=O + Nc1c[nH][c]n1	451
C-H	[CH2]C(=O)c1nc(N)c[nH]1 + [H]	400
C-C	[CH3] + Nc1c[nH]c([C]=O)n1	377
N-H	CC(=O)c1nc([NH])c[nH]1 + [H]	369
N-H	CC(=O)C1=NC(N)=C[N]1 + [H]	369